Proton affinities of COC(CCN)(OC)c1ccco1 (calculated, gas phase, 298.15 K, machine-learned potential, ±2 kJ/mol):

ion formed,atom,proton affinity (kJ/mol)
COC(CC[NH3+])(OC)c1ccco1,N,980